# Reaction enthalpies from bond strengths, calculated (isolated molecules, 298.15 K, bond dissociation enthalpies in kcal/mol, machine-learned potential, ±0.7 kcal/mol)

CC(C)(C)CNS(=O)(=O)c1ccccc1 + OO → O + CC(C)(C)CNS(=O)(=O)c1cccc(O)c1: ΔH -67.3 kcal/mol
  broken: H-C in CC(C)(C)CNS(=O)(=O)c1ccccc1 113.1, O-O in OO 50.1
  formed: H-O in O 118.6, C-O in CC(C)(C)CNS(=O)(=O)c1cccc(O)c1 111.9

CC(C)(C)c1cccc(S(=O)(=O)NCC#N)c1 + ClCl → Cl + CC(C)(CCl)c1cccc(S(=O)(=O)NCC#N)c1: ΔH -27.9 kcal/mol
  broken: H-C in CC(C)(C)c1cccc(S(=O)(=O)NCC#N)c1 102.0, Cl-Cl in ClCl 57.8
  formed: H-Cl in Cl 103.0, C-Cl in CC(C)(CCl)c1cccc(S(=O)(=O)NCC#N)c1 84.7

CC(C)(C)c1cccc(S(=O)(=O)NCC(N)=O)c1 + CCl → C + CC(C)(C)c1cccc(S(=O)(=O)NC(Cl)C(N)=O)c1: ΔH -3.9 kcal/mol
  broken: H-C in CC(C)(C)c1cccc(S(=O)(=O)NCC(N)=O)c1 91.2, C-Cl in CCl 83.6
  formed: H-C in C 104.7, C-Cl in CC(C)(C)c1cccc(S(=O)(=O)NC(Cl)C(N)=O)c1 74.0